One bond to hydrogen stretched or pressed, calculated positions (Å) and forces (eV/Å, ±0.009). Atoms in the order of the SMILES, hydrogens last

molecule,bond,relaxed length (Å),length (Å),"force on H, away from its neighbour (eV/Å)",energy above the relaxed shape (eV)
C=C(Br)/C=C\NC(C)=O,C8–H17,1.090,1.002,3.733,0.149
CCC1=C[C@H](S)C1,C1–H8,1.089,1.307,-3.965,0.532

C=C(Br)/C=C\NC(C)=O:

{"atoms": ["C", "C", "Br", "C", "C", "N", "C", "C", "O", "H", "H", "H", "H", "H", "H", "H", "H"],
 "positions": [[-1.468, 1.294, -3.115], [-0.812, 0.9, -2.018], [0.979, 1.531, -1.824], [-1.394, 0.039, -1.006], [-0.919, -0.464, 0.148], [0.323, -0.291, 0.726], [0.644, -0.884, 1.928], [2.052, -0.627, 2.398], [-0.14, -1.573, 2.544], [-2.485, 0.962, -3.268], [-1.015, 1.934, -3.855], [-2.412, -0.245, -1.242], [-1.56, -1.096, 0.745], [1.009, 0.279, 0.264], [2.511, 0.229, 1.909], [2.035, -0.474, 3.473], [2.603, -1.442, 2.209]],
 "forces": [[0.017, 0.005, 0.013], [-0.02, -0.003, -0.02], [-0.006, -0.003, 0.002], [-0.007, 0.008, -0.017], [-0.017, -0.01, 0.002], [0.002, 0.0, -0.002], [-0.032, 0.082, 0.005], [-1.927, 2.862, 0.688], [-0.001, -0.019, 0.001], [-0.001, -0.005, 0.004], [0.001, 0.001, -0.002], [0.015, 0.002, 0.006], [0.008, 0.003, 0.001], [-0.006, -0.003, 0.003], [-0.045, 0.053, 0.019], [-0.035, 0.063, 0.001], [2.054, -3.036, -0.704]]}

CCC1=C[C@H](S)C1:

{"atoms": ["C", "C", "C", "C", "C", "S", "C", "H", "H", "H", "H", "H", "H", "H", "H", "H", "H"],
 "positions": [[2.067, 0.945, -0.524], [1.216, 0.846, 0.742], [-0.051, 0.108, 0.508], [-0.628, -0.985, 1.037], [-1.866, -0.877, 0.184], [-2.295, -2.272, -0.882], [-1.187, 0.37, -0.466], [3.163, 1.62, -0.298], [2.343, -0.046, -0.88], [1.519, 1.448, -1.32], [1.778, 0.356, 1.538], [0.979, 1.854, 1.093], [-0.34, -1.691, 1.803], [-2.784, -0.645, 0.723], [-1.061, -2.461, -1.363], [-1.722, 1.313, -0.339], [-0.947, 0.23, -1.519]],
 "forces": [[2.796, 1.732, 0.684], [0.207, 0.14, 0.063], [-0.027, -0.058, -0.052], [0.029, 0.038, -0.004], [-0.006, -0.003, 0.001], [-0.006, -0.004, 0.005], [-0.02, 0.019, -0.028], [-3.317, -2.051, -0.719], [0.184, 0.078, 0.033], [0.15, 0.133, 0.01], [-0.009, -0.002, -0.005], [-0.002, -0.013, 0.0], [-0.004, -0.004, 0.0], [0.006, 0.002, 0.001], [0.011, -0.001, -0.006], [0.008, -0.007, 0.003], [-0.001, 0.002, 0.011]]}